## Reaction energies (calculated, gas phase, 298.15 K, from a machine-learned potential, ±0.6 kcal/mol)

reaction: type; ΔH (kcal/mol)
CS(=O)(=O)C=C=O + chlorine, ClCl -> O=C=CS(=O)(=O)CCl + hydrogen chloride, Cl: chlorination of a saturated carbon; -23.3